Acidities (computed, isolated molecules, 298.15 K, machine-learned potential, ±0.6 kcal/mol)

**OCc1ccc2ccc(Br)nc2c1**

{"ion_formed": "[O-]Cc1ccc2ccc(Br)nc2c1", "atom": "O", "deprotonation_enthalpy_kcal_per_mol": 361.9}

**OCc1ccc2ccc(C(F)(F)F)cc2n1**

{"ion_formed": "[O-]Cc1ccc2ccc(C(F)(F)F)cc2n1", "atom": "O", "deprotonation_enthalpy_kcal_per_mol": 362.7}

**OCc1ccc2ccc(C3CC3)cc2n1**

{"ion_formed": "[O-]Cc1ccc2ccc(C3CC3)cc2n1", "atom": "O", "deprotonation_enthalpy_kcal_per_mol": 369.6}